## Isomers, computed (isolated molecules, 298.15 K)

### C13H15N (±0.2 kcal/mol)

isomer,relative enthalpy (kcal/mol)
C#C[C@@H]1CCC[C@@H](c2ccccc2)N1,2.8
C#C[C@@H]1CCC[C@H](c2ccccc2)N1,0.0

### C6H14FN3O (±0.5 kcal/mol)

isomer,relative enthalpy (kcal/mol)
CN(C)CNC(=O)[C@@H](N)CF,7.5
CN(C)[C@@H](N)C(=O)NCCF,6.5
NCCNC(=O)[C@@H](CN)CF,0.0

### C9H12O2 (±0.5 kcal/mol)

isomer,relative enthalpy (kcal/mol)
C#CCC[C@@](O)(CC#C)OC,81.8
C#CCC(=O)C[C@@H](O)C1CC1,59.2
C#CCCOC(=O)/C=C/CC,41.7
C#CC[C@@H](CC=O)CC(C)=O,41.1
CC#C/C(O)=C/C(=O)CCC,33.6
CC(=O)C1=CCC[C@@H]1[C@@H]1CO1,32.4
C=CCC[C@@H](O)c1ccco1,28.2
CCC[C@@H](C=O)c1ccco1,16.8
CC(C)CC(=O)c1ccco1,8.5
CC(C)(C)c1ccc(C=O)o1,8.1
OCCc1ccccc1CO,1.9
CO[C@@](C)(O)c1ccccc1,0.0

### C6H12FNO2 (±0.2 kcal/mol)

isomer,relative enthalpy (kcal/mol)
CO/C(CF)=N\CCCO,3.2
CO/C(CF)=N/CCCO,0.0

### C8H8ClNO2 (±0.5 kcal/mol)

isomer,relative enthalpy (kcal/mol)
O=[N+]([O-])[C@@H](CCl)c1ccccc1,75.0
O=[N+]([O-])c1cccc(CCCl)c1,73.8
O=[N+]([O-])CCc1cccc(Cl)c1,73.3
O=C(CO)Nc1cccc(Cl)c1,8.6
Nc1cccc(C(=O)OCCl)c1,6.9
O=C(NCO)c1cccc(Cl)c1,5.5
NCOC(=O)c1cccc(Cl)c1,5.3
O=C(NCCl)c1cccc(O)c1,5.1
O=C(CCl)Nc1cccc(O)c1,4.7
O=C(O)CNc1cccc(Cl)c1,4.5
O=C(N[C@@H](O)Cl)c1ccccc1,3.2
O=C(O)c1cccc(NCCl)c1,0.0

### C8H16OS (±0.2 kcal/mol)

isomer,relative enthalpy (kcal/mol)
CO[C@@H]1C[C@@H](S)CC[C@H]1C,1.3
CO[C@@H]1C[C@H](S)CC[C@@H]1C,1.2
CO[C@@H]1C[C@H](S)CC[C@H]1C,0.0
CO[C@@H]1C[C@@H](S)CC[C@@H]1C,0.0

### C13H22N4O2S2 (±0.3 kcal/mol)

isomer,relative enthalpy (kcal/mol)
O=S(=O)(Nc1c[nH]nn1)[C@@H]1CCC[C@@H]2CCCCS[C@H]2C1,4.3
O=S(=O)(Nc1c[nH]nn1)[C@@H]1CCC[C@H]2CCCCS[C@H]2C1,3.7
O=S(=O)(Nc1c[nH]nn1)[C@@H]1CCC[C@H]2CCCCS[C@@H]2C1,2.5
O=S(=O)(Nc1c[nH]nn1)[C@@H]1CCC[C@@H]2CCCCS[C@@H]2C1,0.0

### C7H12O2S (±0.2 kcal/mol)

isomer,relative enthalpy (kcal/mol)
C=CC[C@@H](O)/C=C\[S@@](C)=O,2.5
C=CC[C@@H](O)/C=C\[S@](C)=O,1.3
C=CC[C@@H](O)/C=C/[S@@](C)=O,0.0
C=CC[C@@H](O)/C=C/[S@](C)=O,0.0